# Proton affinities (calculated, isolated molecules, 298.15 K, machine-learned potential, ±1.9 kJ/mol)

## NC(CO)CC(F)(F)F

ion formed	atom	proton affinity (kJ/mol)
[NH3+]C(CO)CC(F)(F)F	N	908.3

## NC(CO)CCO

ion formed	atom	proton affinity (kJ/mol)
[NH3+]C(CO)CCO	N	969.6

## NC(CO)CCl

ion formed	atom	proton affinity (kJ/mol)
[NH3+]C(CO)CCl	N	917.1

## NCC(Cl)CO

ion formed	atom	proton affinity (kJ/mol)
[NH3+]CC(Cl)CO	N	932.9

## NCCC([SiH3])CO

ion formed	atom	proton affinity (kJ/mol)
[NH3+]CCC([SiH3])CO	N	964.9

## O=CC(CO)CC(F)F

ion formed	atom	proton affinity (kJ/mol)
O=CC(C[OH2+])CC(F)F	O	836.1
OCC(C=[OH+])CC(F)F	O	830.9

## OCC(CO)B(O)O

ion formed	atom	proton affinity (kJ/mol)
OCC(C[OH2+])B(O)O	O	859.3

## OCC(CO)C1CC1

ion formed	atom	proton affinity (kJ/mol)
OCC(C[OH2+])C1CC1	O	867.9

## OCC(CO)CCCl

ion formed	atom	proton affinity (kJ/mol)
OCC(C[OH2+])CCCl	O	873.7

## OCC(F)CB(O)O

ion formed	atom	proton affinity (kJ/mol)
OCC(F)CB(O)[OH2+]	O	790.5
OB(O)CC(F)C[OH2+]	O	789.6

## OCC(F)CC(F)(F)F

ion formed	atom	proton affinity (kJ/mol)
[OH2+]CC(F)CC(F)(F)F	O	763.5

## OCC(F)CO

ion formed	atom	proton affinity (kJ/mol)
OCC(F)C[OH2+]	O	827.3